**Reaction enthalpies from bond strengths, computed (gas phase, 298.15 K, bond dissociation enthalpies in kJ/mol, machine-learned potential, ±2 kJ/mol)**

CCN(C)C(=O)CC(=O)O + OO (hydrogen peroxide) → CO (methanol) + CN(CO)C(=O)CC(=O)O
Broken: C-C in CCN(C)C(=O)CC(=O)O 347.0, O-O in OO (hydrogen peroxide) 209.5
Formed: C-O in CO (methanol) 384.1, C-O in CN(CO)C(=O)CC(=O)O 382.2
ΔH = 556.5 - 766.3 = -209.8 kJ/mol